Computed conformers (isolated molecules, atoms numbered as in the SMILES, hydrogens last, ±0.4 kJ/mol):

CC[C@@H](Cc1ccc(N)cc1)OC(C)=O

conformer	shape	ΔE (kJ/mol)
1	C1-C2-C3-C4 -59°; C2-C3-C4-C5 -66°; C3-C4-C5-C6 106°; C7-C8-N9-H26 27°; C2-C3-O12-C13 154°	0.00
2	C1-C2-C3-C4 175°; C2-C3-C4-C5 62°; C3-C4-C5-C6 89°; C7-C8-N9-H26 -156°; C2-C3-O12-C13 158°	0.89
3	C1-C2-C3-C4 71°; C2-C3-C4-C5 -176°; C3-C4-C5-C6 83°; C7-C8-N9-H26 -28°; C2-C3-O12-C13 86°	1.26
4	C1-C2-C3-C4 -58°; C2-C3-C4-C5 -61°; C3-C4-C5-C6 -66°; C7-C8-N9-H26 -156°; C2-C3-O12-C13 83°	2.28
5	C1-C2-C3-C4 -58°; C2-C3-C4-C5 -173°; C3-C4-C5-C6 84°; C7-C8-N9-H26 155°; C2-C3-O12-C13 87°	2.55

CC[C@@H](Cc1ccc([N+](=O)[O-])cc1)OC(C)=O

conformer	shape	ΔE (kJ/mol)
1	C1-C2-C3-C4 176°; C2-C3-C4-C5 -74°; C3-C4-C5-C6 105°; C7-C8-N9-O10 0°; C2-C3-O14-C15 157°	0.00
2	C1-C2-C3-C4 178°; C2-C3-C4-C5 179°; C3-C4-C5-C6 -97°; C7-C8-N9-O10 -179°; C2-C3-O14-C15 132°	1.45
3	C1-C2-C3-C4 -60°; C2-C3-C4-C5 -68°; C3-C4-C5-C6 -73°; C7-C8-N9-O10 -180°; C2-C3-O14-C15 155°	3.24
4	C1-C2-C3-C4 70°; C2-C3-C4-C5 -177°; C3-C4-C5-C6 -94°; C7-C8-N9-O10 0°; C2-C3-O14-C15 86°	3.51
5	C1-C2-C3-C4 66°; C2-C3-C4-C5 53°; C3-C4-C5-C6 74°; C7-C8-N9-O10 -1°; C2-C3-O14-C15 83°	5.56

CC[C@@H](Cc1ccncc1)OC(C)=O

conformer	shape	ΔE (kJ/mol)
1	C1-C2-C3-C4 176°; C2-C3-C4-C5 -73°; C3-C4-C5-C6 -73°; C2-C3-O11-C12 156°; C3-O11-C12-C13 -180°	0.00
2	C1-C2-C3-C4 178°; C2-C3-C4-C5 175°; C3-C4-C5-C6 63°; C2-C3-O11-C12 118°; C3-O11-C12-C13 177°	2.62
3	C1-C2-C3-C4 -59°; C2-C3-C4-C5 -67°; C3-C4-C5-C6 106°; C2-C3-O11-C12 155°; C3-O11-C12-C13 179°	2.99
4	C1-C2-C3-C4 69°; C2-C3-C4-C5 -176°; C3-C4-C5-C6 80°; C2-C3-O11-C12 85°; C3-O11-C12-C13 179°	3.61
5	C1-C2-C3-C4 -57°; C2-C3-C4-C5 -173°; C3-C4-C5-C6 85°; C2-C3-O11-C12 86°; C3-O11-C12-C13 178°	4.70